Computed reaction enthalpies from bond strengths (isolated molecules, 298.15 K, bond dissociation enthalpies in kJ/mol, from a machine-learned potential, ±1.9 kJ/mol)

CP(C)CCF + CCl -> CC(F)CP(C)C + Cl
Broken: C-H in CP(C)CCF 410, C-Cl in CCl 350
Formed: C-C in CC(F)CP(C)C 381, H-Cl in Cl 431
ΔH = 760 - 812 = -52 kJ/mol